## Reaction thermochemistry (computed, isolated molecules, 298.15 K, from a machine-learned potential, ±4 kJ/mol)

| reaction | type | heat of reaction (kJ/mol) |
| --- | --- | --- |
| CC(=O)N1CCC(O)CC1 + methane, C = ethane, CC + O=CN1CCC(O)CC1 | exchange of groups with methane | 27.1 |
| CC(=O)N1CCC(O)CC1 = CC(=O)N1CCC(=O)CC1 + hydrogen, [H][H] | loss of hydrogen from the alcohol | 65.4 |
| CC(=O)N1CCC(O)CC1 + chlorine, ClCl = CC(=O)N1CCC(O)(Cl)CC1 + hydrogen chloride, Cl | chlorination of a saturated carbon | -150.8 |
| CC(=O)N1CCC(O)CC1 = CC(=O)N1CC=CCC1 + water, O | loss of water | 45.8 |
| CC(=O)N1CCC(O)CC1 + chlorine, ClCl = CC(=O)N1CCC(O)CC1Cl + hydrogen chloride, Cl | chlorination of a saturated carbon | -137.6 |
| COc1cc(N(C)C)cc(C(C)(C)C)n1 + nitric acid, O[N+](=O)[O-] = COc1nc(C(C)(C)C)cc(N(C)C)c1[N+](=O)[O-] + water, O | nitration of the aromatic ring with nitric acid | -90.9 |
| COc1cc(N(C)C)cc(C(C)(C)C)n1 + chlorine, ClCl = COc1cc(N(C)CCl)cc(C(C)(C)C)n1 + hydrogen chloride, Cl | chlorination of a saturated carbon | -135.0 |
| COc1cc(N(C)C)cc(C(C)(C)C)n1 + chlorine, ClCl = COc1nc(C(C)(C)C)cc(N(C)C)c1Cl + hydrogen chloride, Cl | chlorination of the aromatic ring | -99.4 |
| COc1cc(N(C)C)cc(C(C)(C)C)n1 + methane, C = isobutane, CC(C)C + COc1cc(N(C)C)cc(C)n1 | exchange of groups with methane | 17.4 |
| COc1cc(N(C)C)cc(C(C)(C)C)n1 + methane, C = ethane, CC + COc1cc(N(C)C)cc(C(C)C)n1 | exchange of groups with methane | 17.7 |
| COc1cc(N(C)C)cc(C(C)(C)C)n1 + nitric acid, O[N+](=O)[O-] = COc1cc(N(C)C)c([N+](=O)[O-])c(C(C)(C)C)n1 + water, O | nitration of the aromatic ring with nitric acid | -77.3 |
| COc1cc(N(C)C)cc(C(C)(C)C)n1 + chlorine, ClCl = CN(C)c1cc(OCCl)nc(C(C)(C)C)c1 + hydrogen chloride, Cl | chlorination of a saturated carbon | -128.1 |
| COc1cc(N(C)C)cc(C(C)(C)C)n1 + chlorine, ClCl = COc1cc(N(C)C)c(Cl)c(C(C)(C)C)n1 + hydrogen chloride, Cl | chlorination of the aromatic ring | -85.5 |